Geometry and vibrations, computed (isolated molecules, Å, at the energy minimum)

**C#C/C=C(\C)B(O)O, C5H7BO2**

Harmonic vibrations (cm^-1): 55, 119, 123, 144, 209, 314, 319, 401, 436, 492, 518, 560, 576, 630, 646, 676, 773, 901, 946, 1015, 1030, 1039, 1053, 1159, 1348, 1388, 1408, 1444, 1495, 1500, 1648, 2150, 3019, 3074, 3129, 3179, 3463, 3865, 3890
Zero-point energy: 71.7 kcal/mol
Entropy at 298.15 K (vibrations below 60 cm^-1 counted as 60): 388.9 J/(mol K)
Rotational constants (GHz): 4.447, 1.130, 0.906

15
C#C/C=C(\C)B(O)O C5H7BO2
H -4.4159 -0.0232 0.0010
H -0.6187 0.4624 -1.9116
H 0.3948 0.3984 2.0721
H 2.5336 -0.2342 1.1301
C -0.8352 0.2053 -0.8826
H 0.4443 -1.3100 1.6537
B 1.6501 0.1549 -0.5708
O 1.8501 0.4726 -1.8785
C -2.2127 0.1103 -0.5285
C 0.1897 0.0012 -0.0301
H 2.7832 0.5429 -2.0888
C -3.3859 0.0380 -0.2478
H -1.0927 -0.4464 1.6462
C -0.0345 -0.3584 1.4112
O 2.7499 -0.0137 0.2244

**C#C/C=C(/C)C(=O)O, C6H6O2**

Harmonic vibrations (cm^-1): 31, 145, 148, 187, 258, 340, 347, 428, 442, 549, 605, 626, 643, 648, 775, 785, 890, 978, 1071, 1083, 1146, 1233, 1333, 1424, 1443, 1480, 1496, 1666, 1780, 2157, 3051, 3119, 3144, 3155, 3462, 3770
Zero-point energy: 65.5 kcal/mol
Entropy at 298.15 K (vibrations below 60 cm^-1 counted as 60): 374.2 J/(mol K)
Rotational constants (GHz): 3.434, 1.621, 1.109

14
C#C/C=C(/C)C(=O)O C6H6O2
H -0.4790 -2.0247 -1.6592
H 0.7228 -2.5242 -0.4943
H -1.8744 0.0287 2.1571
O -1.2085 0.3346 1.5282
C 0.4622 3.0355 0.6395
C -0.9203 -0.7287 0.7614
C 0.7080 0.6923 -0.5166
H 1.1955 -1.4711 -1.8420
C 0.4101 -1.6933 -1.1241
H 0.3710 3.9911 1.0924
C 0.0988 -0.4885 -0.2911
H 1.4328 0.7186 -1.3223
O -1.4500 -1.8029 0.9179
C 0.5310 1.9325 0.1533